Conformers (computed, isolated molecules, atoms numbered as in the SMILES, hydrogens last, ±0.4 kJ/mol)

C=C/C=C/C(=O)F

conformer,shape,energy above the lowest (kJ/mol)
1,C1-C2-C3-C4 180°; C3-C4-C5-O6 180°,0.0
2,C1-C2-C3-C4 30°; C3-C4-C5-O6 179°,12.7

C=C/C=C/C(=O)N(C)C

conformer,shape,energy above the lowest (kJ/mol)
1,C1-C2-C3-C4 180°; C3-C4-C5-O6 -11°; C4-C5-N7-C8 174°,0.0
2,C1-C2-C3-C4 -180°; C3-C4-C5-O6 -13°; C4-C5-N7-C8 176°,0.2
3,C1-C2-C3-C4 -180°; C3-C4-C5-O6 -131°; C4-C5-N7-C8 -174°,7.1
4,C1-C2-C3-C4 32°; C3-C4-C5-O6 -12°; C4-C5-N7-C8 174°,12.6
5,C1-C2-C3-C4 -31°; C3-C4-C5-O6 -129°; C4-C5-N7-C8 -174°,19.8

C=C/C=C\C(=O)N(C)C

conformer,shape,energy above the lowest (kJ/mol)
1,C1-C2-C3-C4 178°; C3-C4-C5-O6 31°; C4-C5-N7-C8 -178°,0.0
2,C1-C2-C3-C4 178°; C3-C4-C5-O6 117°; C4-C5-N7-C8 178°,2.3
3,C1-C2-C3-C4 -37°; C3-C4-C5-O6 108°; C4-C5-N7-C8 175°,12.3
4,C1-C2-C3-C4 29°; C3-C4-C5-O6 83°; C4-C5-N7-C8 4°,20.3

C=C/C=C/C(=O)Oc1ccccc1

conformer,shape,energy above the lowest (kJ/mol)
1,C1-C2-C3-C4 180°; C3-C4-C5-O6 -1°; C4-C5-O7-C8 180°; C5-O7-C8-C9 -130°,0.0
2,C1-C2-C3-C4 -180°; C3-C4-C5-O6 179°; C4-C5-O7-C8 180°; C5-O7-C8-C9 -90°,2.5
3,C1-C2-C3-C4 -30°; C3-C4-C5-O6 1°; C4-C5-O7-C8 179°; C5-O7-C8-C9 124°,12.6
4,C1-C2-C3-C4 30°; C3-C4-C5-O6 -179°; C4-C5-O7-C8 -179°; C5-O7-C8-C9 -105°,15.1
5,C1-C2-C3-C4 179°; C3-C4-C5-O6 -10°; C4-C5-O7-C8 -20°; C5-O7-C8-C9 -63°,17.9

C=C/C=C/C(=O)[S@](C)=O

conformer,shape,energy above the lowest (kJ/mol)
1,C1-C2-C3-C4 180°; C3-C4-C5-O6 -1°; C4-C5-S7-C8 120°,0.0
2,C1-C2-C3-C4 -180°; C3-C4-C5-O6 -180°; C4-C5-S7-C8 124°,2.9

C=C/C=C\C(=O)[S@](C)=O

conformer,shape,energy above the lowest (kJ/mol)
1,C1-C2-C3-C4 -179°; C3-C4-C5-O6 0°; C4-C5-S7-C8 118°,0.0
2,C1-C2-C3-C4 178°; C3-C4-C5-O6 -143°; C4-C5-S7-C8 136°,20.1
3,C1-C2-C3-C4 -24°; C3-C4-C5-O6 17°; C4-C5-S7-C8 114°,22.1
4,C1-C2-C3-C4 45°; C3-C4-C5-O6 -138°; C4-C5-S7-C8 120°,24.4